Acidities of C=CCOC(=O)NCC#N (calculated, gas phase, 298.15 K, ±2 kJ/mol)

{"ion_formed": "C=CCOC(=O)[N-]CC#N", "atom": "N", "deprotonation_enthalpy_kj_per_mol": 1438}
{"ion_formed": "C=CCOC(=O)N[CH-]C#N", "atom": "C", "deprotonation_enthalpy_kj_per_mol": 1511}